Calculated positions (Å), displacements from the relaxed shape (Å), forces (eV/Å, ±0.009) and work on the way back, half of force times distance (eV), a distorted molecule. Atoms in the order of the SMILES, hydrogens last

**N#CCOB(O)O**

N1: at (1.140, 1.454, -2.384); moved by (0.021, -0.027, -0.037); force (-3.675, -0.213, 5.530); work (0.138)
C2: at (0.439, 1.413, -1.373); moved by (0.010, -0.004, 0.049); force (3.095, 0.143, -5.498); work (0.120)
C3: at (-0.518, 1.356, -0.219); moved by (-0.066, 0.014, 0.025); force (7.470, 1.956, 2.260); work (0.205)
O4: at (0.195, 0.591, 0.841); moved by (0.052, -0.025, 0.036); force (-2.186, 2.334, -2.211); work (0.126)
B5: at (0.086, -0.777, 0.697); moved by (-0.062, -0.027, -0.055); force (1.148, 8.803, 1.552); work (0.197)
O6: at (0.643, -1.243, 1.645); moved by (-0.140, 0.130, -0.136); force (6.880, -10.886, 10.988); work (1.936)
O7: at (-0.448, -1.314, -0.213); moved by (0.036, 0.039, 0.088); force (-6.084, -7.241, -10.885); work (0.730)
H8: at (-0.495, 2.388, 0.162); moved by (0.135, 0.036, 0.045); force (-1.035, -0.478, -0.130); work (0.081)
H9: at (-1.332, 0.916, -0.536); moved by (0.067, 0.012, 0.020); force (-4.535, -1.795, -1.143); work (0.174)
H10: at (0.806, -2.361, 1.788); moved by (0.033, -0.033, 0.042); force (-0.952, 5.313, -0.893); work (0.122)
H11: at (-0.402, -2.296, -0.366); moved by (0.028, 0.011, -0.037); force (-0.128, 2.065, 0.428); work (-0.002)

Sum of the work: 3.827 eV. Energy above the relaxed shape: 3.525 eV